Conformers, computed (gas phase, atoms numbered as in the SMILES, hydrogens last, ±0.004 eV):

CN(C)NC(=S)NC#N

conformer: shape | energy above the lowest (eV)
- 1: C1-N2-N4-C5 -127°; N2-N4-C5-S6 -174°; N4-C5-N7-C8 178° | 0.000
- 2: C1-N2-N4-C5 134°; N2-N4-C5-S6 157°; N4-C5-N7-C8 -26° | 0.085
- 3: C1-N2-N4-C5 92°; N2-N4-C5-S6 4°; N4-C5-N7-C8 0° | 0.143

CN(C)NC(=S)NC(N)=O

- 1: C1-N2-N4-C5 -117°; N2-N4-C5-S6 179°; N4-C5-N7-C8 -179°; C5-N7-C8-N9 -2°; N7-C8-N9-H19 179° | 0.000
- 2: C1-N2-N4-C5 89°; N2-N4-C5-S6 1°; N4-C5-N7-C8 4°; C5-N7-C8-N9 178°; N7-C8-N9-H19 169°; hydrogen bond N4-H···O10 1.85 Å | 0.207
- 3: C1-N2-N4-C5 -65°; N2-N4-C5-S6 0°; N4-C5-N7-C8 1°; C5-N7-C8-N9 179°; N7-C8-N9-H19 169°; hydrogen bond N4-H···O10 1.85 Å | 0.209
- 4: C1-N2-N4-C5 -70°; N2-N4-C5-S6 -180°; N4-C5-N7-C8 -179°; C5-N7-C8-N9 -2°; N7-C8-N9-H19 179° | 0.306

CN(C)NC(=S)NC=O

- 1: C1-N2-N4-C5 -121°; N2-N4-C5-S6 -178°; N4-C5-N7-C8 180°; C5-N7-C8-O9 -180° | 0.000
- 2: C1-N2-N4-C5 -65°; N2-N4-C5-S6 0°; N4-C5-N7-C8 0°; C5-N7-C8-O9 0°; hydrogen bond N4-H···O9 1.88 Å | 0.088
- 3: C1-N2-N4-C5 85°; N2-N4-C5-S6 -145°; N4-C5-N7-C8 26°; C5-N7-C8-O9 174° | 0.221
- 4: C1-N2-N4-C5 119°; N2-N4-C5-S6 180°; N4-C5-N7-C8 180°; C5-N7-C8-O9 0° | 0.324

CN(C)NC(=S)NCCO

- 1: C1-N2-N4-C5 -146°; N2-N4-C5-S6 -161°; N4-C5-N7-C8 -175°; C5-N7-C8-C9 90°; N7-C8-C9-O10 -51° | 0.000
- 2: C1-N2-N4-C5 95°; N2-N4-C5-S6 -163°; N4-C5-N7-C8 -177°; C5-N7-C8-C9 91°; N7-C8-C9-O10 -51° | 0.001
- 3: C1-N2-N4-C5 -145°; N2-N4-C5-S6 -163°; N4-C5-N7-C8 171°; C5-N7-C8-C9 -84°; N7-C8-C9-O10 -64° | 0.045
- 4: C1-N2-N4-C5 -143°; N2-N4-C5-S6 -163°; N4-C5-N7-C8 175°; C5-N7-C8-C9 -83°; N7-C8-C9-O10 177° | 0.085
- 5: C1-N2-N4-C5 -94°; N2-N4-C5-S6 163°; N4-C5-N7-C8 -177°; C5-N7-C8-C9 83°; N7-C8-C9-O10 175° | 0.117

CN(C)NC(=S)NCF

- 1: C1-N2-N4-C5 -97°; N2-N4-C5-S6 164°; N4-C5-N7-C8 173°; C5-N7-C8-F9 -90° | 0.000
- 2: C1-N2-N4-C5 117°; N2-N4-C5-S6 -179°; N4-C5-N7-C8 -180°; C5-N7-C8-F9 179° | 0.132
- 3: C1-N2-N4-C5 -83°; N2-N4-C5-S6 152°; N4-C5-N7-C8 -11°; C5-N7-C8-F9 97° | 0.237
- 4: C1-N2-N4-C5 85°; N2-N4-C5-S6 -146°; N4-C5-N7-C8 33°; C5-N7-C8-F9 71° | 0.246

CN(C)NC(=S)NN

- 1: C1-N2-N4-C5 94°; N2-N4-C5-S6 -163°; N4-C5-N7-N8 178°; C5-N7-N8-H17 52° | 0.000
- 2: C1-N2-N4-C5 118°; N2-N4-C5-S6 180°; N4-C5-N7-N8 179°; C5-N7-N8-H17 -52° | 0.014
- 3: C1-N2-N4-C5 -65°; N2-N4-C5-S6 0°; N4-C5-N7-N8 1°; C5-N7-N8-H17 -121° | 0.257
- 4: C1-N2-N4-C5 -118°; N2-N4-C5-S6 -4°; N4-C5-N7-N8 15°; C5-N7-N8-H17 -137° | 0.303
- 5: C1-N2-N4-C5 -68°; N2-N4-C5-S6 180°; N4-C5-N7-N8 -179°; C5-N7-N8-H17 53° | 0.304